Enthalpies of isomers, computed (isolated molecules, 298.15 K)

C17H17Cl (±0.3 kcal/mol)

isomer: enthalpy above the lowest of these (kcal/mol)
- CC(C)c1cccc(/C=C\c2ccc(Cl)cc2)c1: 2.0
- CC(C)c1cccc(/C=C/c2ccc(Cl)cc2)c1: 0.0

C7H10O5 (±0.2 kcal/mol)

- COC(=O)/C=C\[C@@H](O)CC(=O)O: 0.7
- COC(=O)/C=C/[C@@H](O)CC(=O)O: 0.0

C11H8N6O2S (±0.9 kcal/mol)

- O=S(=O)(Nc1ccncn1)c1ccnc2cnncc12: 1.6
- O=S(=O)(Nc1ccc2cncnc2n1)c1ccnnc1: 0.0
- O=S(=O)(Nc1ccccc1)c1cc2nncnc2nn1: 32.8

C14H20N4OS (±0.3 kcal/mol)

- O/N=C/[C@@H]1CC[C@H]2CC[C@@H](/C=N/c3csnn3)C[C@H]2C1: 7.9
- O/N=C/[C@@H]1CC[C@@H]2CC[C@H](/C=N\c3csnn3)C[C@@H]2C1: 10.4
- O/N=C/[C@@H]1CC[C@H]2CC[C@@H](/C=N/c3csnn3)C[C@@H]2C1: 0.0
- O/N=C/[C@@H]1CC[C@@H]2CC[C@H](/C=N\c3csnn3)C[C@H]2C1: 6.0

C13H13N3O (±0.3 kcal/mol)

- N#C[C@@H]1[C@H](C(N)=O)CN1/C=C/c1ccccc1: 0.8
- N#C[C@@H]1[C@@H](C(N)=O)CN1/C=C\c1ccccc1: 1.0
- N#C[C@@H]1[C@@H](C(N)=O)CN1/C=C/c1ccccc1: 0.0
- N#C[C@@H]1[C@H](C(N)=O)CN1/C=C\c1ccccc1: 2.1

C6H6BrNO2 (±0.2 kcal/mol)

- N#CCCOC(=O)/C=C/Br: 0.0
- N#CCCOC(=O)/C=C\Br: 2.6

C13H17NO3S2 (±0.8 kcal/mol)

- C=CCCc1ncc(C(C)=O)c(SC)c1S(C)(=O)=O: 42.7
- C[C@@H]1CCS[C@H]1NC(=O)c1ccccc1S(C)(=O)=O: 0.0

C13H15F (±0.2 kcal/mol)

- Fc1cccc(/C=C\C2CCCC2)c1: 1.9
- Fc1cccc(/C=C/C2CCCC2)c1: 0.0